## Enthalpies of homolysis, computed (gas phase, 298.15 K, ±0.5 kcal/mol)

### c1coc(C2CC2c2ccncc2)c1

bond: radicals formed | enthalpy of homolysis (kcal/mol)
C-C: [c]1ccco1 + [CH]1CC1c1ccncc1 | 120.5
C-C: [CH]1CC1c1ccco1 + [c]1ccncc1 | 111.8
C-H: [c]1coc(C2CC2c2ccncc2)c1 + [H] (hydrogen atom) | 118.6
C-H: [c]1ccc(C2CC2c2ccncc2)o1 + [H] (hydrogen atom) | 120.0
C-H: c1coc([C]2CC2c2ccncc2)c1 + [H] (hydrogen atom) | 95.1
C-H: [CH]1C(c2ccncc2)C1c1ccco1 + [H] (hydrogen atom) | 107.8
C-H: c1coc(C2C[C]2c2ccncc2)c1 + [H] (hydrogen atom) | 98.1
C-H: [c]1cnccc1C1CC1c1ccco1 + [H] (hydrogen atom) | 111.4
C-H: [c]1cc(C2CC2c2ccco2)ccn1 + [H] (hydrogen atom) | 107.4
C-H: [c]1ccoc1C1CC1c1ccncc1 + [H] (hydrogen atom) | 119.0

### c1csc(C2CC2)c1 (2-cyclopropylthiophene)

C-C: [c]1cccs1 + [CH]1CC1 | 117.1
C-H: [c]1csc(C2CC2)c1 + [H] (hydrogen atom) | 115.2
C-H: [c]1ccc(C2CC2)s1 + [H] (hydrogen atom) | 117.3
C-H: c1csc([C]2CC2)c1 + [H] (hydrogen atom) | 94.9
C-H: [CH]1CC1c1cccs1 + [H] (hydrogen atom) | 108.4
C-H: [c]1ccsc1C1CC1 + [H] (hydrogen atom) | 115.4

### C#CC1CCC(Br)CC1

C-C: [C]#C + BrC1CC[CH]CC1 | 124.6
C-Br: C#CC1CC[CH]CC1 + [Br] (bromine atom) | 72.3
C-H: [C]#CC1CCC(Br)CC1 + [H] (hydrogen atom) | 132.8
C-H: C#C[C]1CCC(Br)CC1 + [H] (hydrogen atom) | 87.8
C-H: C#CC1[CH]CC(Br)CC1 + [H] (hydrogen atom) | 100.2
C-H: C#CC1C[CH]C(Br)CC1 + [H] (hydrogen atom) | 96.5
C-H: C#CC1CC[C](Br)CC1 + [H] (hydrogen atom) | 97.7

### C#CC1CCC(C(C)=O)CC1

C-C: [C]#C + CC(=O)C1CC[CH]CC1 | 124.6
C-C: C#CC1CC[CH]CC1 + C[C]=O (acetyl radical) | 82.3
C-C: C#CC1CCC([C]=O)CC1 + [CH3] (methyl radical) | 84.0
C-H: [C]#CC1CCC(C(C)=O)CC1 + [H] (hydrogen atom) | 133.1
C-H: C#C[C]1CCC(C(C)=O)CC1 + [H] (hydrogen atom) | 87.6
C-H: C#CC1[CH]CC(C(C)=O)CC1 + [H] (hydrogen atom) | 99.9
C-H: C#CC1C[CH]C(C(C)=O)CC1 + [H] (hydrogen atom) | 99.1
C-H: C#CC1CC[C](C(C)=O)CC1 + [H] (hydrogen atom) | 88.9
C-H: C#CC1CCC(C([CH2])=O)CC1 + [H] (hydrogen atom) | 96.0

### C#CC1CCC(CN)CC1

C-C: [C]#C + NCC1CC[CH]CC1 | 124.6
C-C: C#CC1CC[CH]CC1 + [CH2]N | 81.6
C-N: C#CC1CCC([CH2])CC1 + [NH2] (amino radical) | 85.4
C-H: [C]#CC1CCC(CN)CC1 + [H] (hydrogen atom) | 132.9
C-H: C#C[C]1CCC(CN)CC1 + [H] (hydrogen atom) | 87.3
C-H: C#CC1[CH]CC(CN)CC1 + [H] (hydrogen atom) | 100.0
C-H: C#CC1C[CH]C(CN)CC1 + [H] (hydrogen atom) | 99.1
C-H: C#CC1CC[C](CN)CC1 + [H] (hydrogen atom) | 97.6
C-H: C#CC1CCC([CH]N)CC1 + [H] (hydrogen atom) | 92.3
N-H: C#CC1CCC(C[NH])CC1 + [H] (hydrogen atom) | 99.0

### C#CC1CCC(Cc2ccccc2)CC1

C-C: [C]#C + [CH]1CCC(Cc2ccccc2)CC1 | 124.6
C-C: C#CC1CC[CH]CC1 + [CH2]c1ccccc1 (benzyl radical) | 77.6
C-C: C#CC1CCC([CH2])CC1 + [c]1ccccc1 (phenyl radical) | 103.4
C-H: [C]#CC1CCC(Cc2ccccc2)CC1 + [H] (hydrogen atom) | 133.0
C-H: C#C[C]1CCC(Cc2ccccc2)CC1 + [H] (hydrogen atom) | 87.3
C-H: C#CC1[CH]CC(Cc2ccccc2)CC1 + [H] (hydrogen atom) | 100.0
C-H: C#CC1C[CH]C(Cc2ccccc2)CC1 + [H] (hydrogen atom) | 99.3
C-H: C#CC1CC[C](Cc2ccccc2)CC1 + [H] (hydrogen atom) | 97.5
C-H: C#CC1CCC([CH]c2ccccc2)CC1 + [H] (hydrogen atom) | 91.0
C-H: C#CC1CCC(Cc2[c]cccc2)CC1 + [H] (hydrogen atom) | 112.4
C-H: C#CC1CCC(Cc2c[c]ccc2)CC1 + [H] (hydrogen atom) | 112.4
C-H: C#CC1CCC(Cc2cc[c]cc2)CC1 + [H] (hydrogen atom) | 112.9

### C#CC1CCC(F)CC1

C-C: [C]#C + FC1CC[CH]CC1 | 124.8
C-F: C#CC1CC[CH]CC1 + [F] (fluorine atom) | 115.7
C-H: [C]#CC1CCC(F)CC1 + [H] (hydrogen atom) | 132.8
C-H: C#C[C]1CCC(F)CC1 + [H] (hydrogen atom) | 87.6
C-H: C#CC1[CH]CC(F)CC1 + [H] (hydrogen atom) | 100.4
C-H: C#CC1C[CH]C(F)CC1 + [H] (hydrogen atom) | 100.7
C-H: C#CC1CC[C](F)CC1 + [H] (hydrogen atom) | 98.7

### C#CC1CCC(N(C)C)CC1

C-C: [C]#C + CN(C)C1CC[CH]CC1 | 124.6
C-N: C#CC1CC[CH]CC1 + C[N]C | 77.5
C-N: C#CC1CCC([N]C)CC1 + [CH3] (methyl radical) | 76.3
C-H: [C]#CC1CCC(N(C)C)CC1 + [H] (hydrogen atom) | 133.1
C-H: C#C[C]1CCC(N(C)C)CC1 + [H] (hydrogen atom) | 87.1
C-H: C#CC1[CH]CC(N(C)C)CC1 + [H] (hydrogen atom) | 99.8
C-H: C#CC1C[CH]C(N(C)C)CC1 + [H] (hydrogen atom) | 98.6
C-H: C#CC1CC[C](N(C)C)CC1 + [H] (hydrogen atom) | 91.9
C-H: C#CC1CCC(N([CH2])C)CC1 + [H] (hydrogen atom) | 91.2